## Computed conformers (gas phase, atoms numbered as in the SMILES, hydrogens last, machine-learned potential, ±0.4 kJ/mol)

### C(=N/[C@H]1CS[C@H]2OC[C@H]3CCCC[C@]32C1)/c1ccnnc1

{"conformer": "1", "shape": "C1-N2-C3-C4 104°; N2-C1-C16-C17 -41°", "energy_above_the_lowest_kj_per_mol": 0.00}
{"conformer": "2", "shape": "C1-N2-C3-C4 127°; N2-C1-C16-C17 -134°", "energy_above_the_lowest_kj_per_mol": 1.36}
{"conformer": "3", "shape": "C1-N2-C3-C4 139°; N2-C1-C16-C17 -70°", "energy_above_the_lowest_kj_per_mol": 3.29}
{"conformer": "4", "shape": "C1-N2-C3-C4 141°; N2-C1-C16-C17 115°", "energy_above_the_lowest_kj_per_mol": 4.31}

### C(=N/[C@H]1CS[C@H]2OC[C@H]3CCCC[C@@]32C1)/c1ccnnc1

{"conformer": "1", "shape": "C1-N2-C3-C4 111°; N2-C1-C16-C17 -46°; N2 on C3 equatorial; O7 on C6 axial; C13 on C14 axial; C9 on C14 equatorial; C8 on C9 equatorial; C15 on C14 axial; C6 on C14 equatorial", "energy_above_the_lowest_kj_per_mol": 0.00}
{"conformer": "2", "shape": "C1-N2-C3-C4 157°; N2-C1-C16-C17 121°; N2 on C3 equatorial; O7 on C6 axial; C13 on C14 axial; C9 on C14 equatorial; C8 on C9 equatorial; C15 on C14 axial; C6 on C14 equatorial", "energy_above_the_lowest_kj_per_mol": 0.18}
{"conformer": "3", "shape": "C1-N2-C3-C4 130°; N2-C1-C16-C17 -128°", "energy_above_the_lowest_kj_per_mol": 18.07}
{"conformer": "4", "shape": "C1-N2-C3-C4 152°; N2-C1-C16-C17 -74°", "energy_above_the_lowest_kj_per_mol": 18.27}
{"conformer": "5", "shape": "C1-N2-C3-C4 112°; N2-C1-C16-C17 -47°", "energy_above_the_lowest_kj_per_mol": 19.56}